Relaxed molecules, calculated positions (Å). Atoms in no particular order

atom x y z
H1 -0.087 1.235 1.928
H2 -0.951 -0.242 -0.900
C3 2.838 1.416 -1.604
C4 -2.606 0.871 -1.566
C5 2.076 0.701 -0.622
C6 0.541 0.696 1.231
C7 -3.100 1.865 -2.034
C8 1.277 1.398 0.284
C9 2.141 -0.696 -0.573
C10 -0.276 -1.443 2.242
H11 0.226 -2.331 2.629
C12 -2.035 -0.316 -0.952
H13 -3.528 2.735 -2.465
H14 -0.576 -0.817 3.079
H15 1.430 -2.463 0.399
H16 2.767 -1.226 -1.275
S17 -1.789 -2.109 1.453
N18 3.453 1.992 -2.398
H19 -2.311 -1.215 -1.498
S20 -2.708 -0.446 0.750
C21 1.397 -1.382 0.372
H22 1.232 2.475 0.240
C23 0.588 -0.695 1.280

Bonds of each atom but hydrogen, with their lengths:
C3: C5 1.434, N18 1.158
C4: C7 1.205, C12 1.453
C5: C3 1.434, C8 1.395, C9 1.399
C6: H1 1.082, C8 1.390, C23 1.393
C7: C4 1.205, H13 1.061
C8: C5 1.395, C6 1.390, H22 1.079
C9: C5 1.399, H16 1.080, C21 1.385
C10: H11 1.091, H14 1.087, S17 1.832, C23 1.494
C12: H2 1.088, C4 1.453, H19 1.087, S20 1.835
S17: C10 1.832, S20 2.026
N18: C3 1.158
S20: C12 1.835, S17 2.026
C21: C9 1.385, H15 1.082, C23 1.397
C23: C6 1.393, C10 1.494, C21 1.397

Triple bonds: C3#N18, C4#C7
Aromatic bonds: C5:C8, C5:C9, C6:C8, C6:C23, C9:C21, C21:C23

SMILES: C#CCSSCc1ccc(C#N)cc1

Atoms in the order of the SMILES: C7, C4, C12, S20, S17, C10, C23, C21, C9, C5, C3, N18, C8, C6

---

atom x y z
H1 0.346 -3.686 -2.005
C2 0.387 0.898 2.216
H3 -0.400 -2.244 2.673
C4 -1.408 1.682 -0.796
H5 -1.864 0.942 -0.153
C6 0.212 -0.899 -0.233
H7 0.303 2.056 -2.082
C8 -0.054 -2.715 -1.747
H9 0.518 1.751 1.549
H10 0.899 1.119 3.153
C11 -1.099 -2.192 -2.390
O12 0.649 -2.181 -0.718
H13 -3.416 2.334 -1.504
C14 0.674 -2.148 2.513
C15 0.573 0.194 -1.187
C16 2.902 -0.521 1.166
H17 3.276 -1.395 0.630
H18 -2.226 3.300 0.494
C19 -1.654 3.120 -0.403
H20 1.025 -3.061 2.032
Si21 1.065 -0.664 1.453
C22 -0.114 1.323 -1.399
C23 -2.360 2.542 -1.590
H24 -0.873 -0.941 -0.074
H25 1.516 0.051 -1.701
H26 1.154 -2.070 3.489
H27 -0.853 3.820 -0.584
H28 -1.503 -1.215 -2.175
H29 3.140 0.366 0.579
H30 -0.679 0.804 2.435
H31 3.440 -0.451 2.113
H32 -1.548 -2.770 -3.182
H33 -2.034 2.853 -2.571

Bonds of each atom but hydrogen, with their lengths:
C2: H9 1.091, H10 1.090, Si21 1.866, H30 1.092
C4: H5 1.081, C19 1.511, C22 1.472, C23 1.509
C6: O12 1.439, C15 1.495, Si21 1.904, H24 1.097
C8: H1 1.081, C11 1.334, O12 1.356
C11: C8 1.334, H28 1.079, H32 1.078
O12: C6 1.439, C8 1.356
C14: H3 1.090, H20 1.090, Si21 1.865, H26 1.090
C15: C6 1.495, C22 1.338, H25 1.083
C16: H17 1.091, Si21 1.865, H29 1.090, H31 1.091
C19: C4 1.511, H18 1.079, C23 1.497, H27 1.079
Si21: C2 1.866, C6 1.904, C14 1.865, C16 1.865
C22: C4 1.472, H7 1.085, C15 1.338
C23: C4 1.509, H13 1.080, C19 1.497, H33 1.080

Double bonds: C8=C11, C15=C22

SMILES: C=CO[C@H](/C=C\C1CC1)[Si](C)(C)C

Atoms in the order of the SMILES: C11, C8, O12, C6, C15, C22, C4, C23, C19, Si21, C16, C2, C14

---

atom x y z
F1 0.679 -2.431 -3.388
H2 0.981 0.201 2.447
H3 0.440 1.627 3.361
C4 -0.582 -0.965 0.268
H5 -0.933 -1.615 1.056
H6 -2.490 0.866 1.536
C7 0.014 -1.496 -0.867
H8 -0.368 2.327 -0.492
C9 -0.265 1.255 -0.599
H10 0.673 1.386 -2.528
F11 0.993 -0.443 -4.158
H12 -1.188 2.049 1.716
C13 1.146 -1.217 -3.078
C14 0.276 0.558 3.202
O15 -1.062 0.308 2.823
H16 0.123 -2.564 -0.976
H17 0.447 0.026 4.132
C18 -1.410 0.979 1.633
C19 0.324 0.731 -1.743
C20 0.462 -0.645 -1.874
C21 -0.728 0.416 0.409
F22 2.467 -1.350 -2.882

Bonds of each atom but hydrogen, with their lengths:
F1: C13 1.337
C4: H5 1.080, C7 1.388, C21 1.396
C7: C4 1.388, H16 1.079, C20 1.392
C9: H8 1.082, C19 1.389, C21 1.391
F11: C13 1.337
C13: F1 1.337, F11 1.337, C20 1.498, F22 1.342
C14: H2 1.093, H3 1.093, O15 1.413, H17 1.085
O15: C14 1.413, C18 1.410
C18: H6 1.090, H12 1.096, O15 1.410, C21 1.510
C19: C9 1.389, H10 1.080, C20 1.389
C20: C7 1.392, C13 1.498, C19 1.389
C21: C4 1.396, C9 1.391, C18 1.510
F22: C13 1.342

Aromatic bonds: C4:C7, C4:C21, C7:C20, C9:C19, C9:C21, C19:C20

SMILES: COCc1ccc(C(F)(F)F)cc1

Atoms in the order of the SMILES: C14, O15, C18, C21, C9, C19, C20, C13, F1, F22, F11, C7, C4

---

atom x y z
H1 0.366 -3.097 -0.705
C2 1.436 -0.725 -0.647
H3 -3.200 0.124 0.283
C4 1.725 0.645 -1.213
H5 2.092 -1.470 -1.108
H6 2.798 0.837 -1.148
H7 -1.566 0.173 -0.310
C8 0.970 1.755 -0.527
H9 1.468 0.651 -2.274
C10 -1.887 0.992 1.547
C11 -0.263 -2.290 -0.321
N12 -2.266 0.482 0.347
H13 -0.163 -2.245 0.766
C14 0.296 1.604 0.583
O15 -2.641 1.122 2.494
H16 0.983 2.733 -0.994
O17 0.085 -1.054 -0.912
C18 -0.455 1.412 1.639
H19 1.612 -0.738 0.435
H20 -0.089 1.581 2.642
H21 -1.300 -2.493 -0.577

Bonds of each atom but hydrogen, with their lengths:
C2: C4 1.510, H5 1.094, O17 1.416, H19 1.096
C4: C2 1.510, H6 1.092, C8 1.508, H9 1.092
C8: C4 1.508, C14 1.307, H16 1.084
C10: N12 1.358, O15 1.217, C18 1.495
C11: H1 1.093, H13 1.093, O17 1.414, H21 1.087
N12: H3 1.002, H7 1.009, C10 1.358
C14: C8 1.307, C18 1.310
O15: C10 1.217
O17: C2 1.416, C11 1.414
C18: C10 1.495, C14 1.310, H20 1.081

Double bonds: C8=C14, C10=O15, C14=C18

SMILES: COCCC=C=CC(N)=O

Atoms in the order of the SMILES: C11, O17, C2, C4, C8, C14, C18, C10, N12, O15

---

atom x y z
N1 -3.547 2.287 -2.626
H2 -0.754 0.764 -1.187
N3 -0.069 -1.026 0.818
H4 -2.018 -0.440 -1.013
H5 1.634 0.670 -1.941
C6 -2.572 1.527 -0.317
C7 -1.547 0.416 -0.526
C8 1.978 0.393 -0.949
C9 0.545 -1.595 -0.366
H10 2.693 1.110 0.898
O11 -1.312 0.554 1.843
C12 1.963 -1.066 -0.617
H13 1.346 -0.756 2.369
C14 -3.129 1.963 -1.598
H15 2.576 -1.252 0.265
H16 0.585 -2.678 -0.235
H17 2.316 2.394 -0.376
C18 0.506 -1.398 2.098
H19 -0.251 -1.307 2.869
H20 -0.084 -1.401 -1.231
H21 -3.379 1.185 0.327
C22 2.345 1.350 -0.099
H23 2.395 -1.643 -1.437
C24 -0.961 0.000 0.812
H25 -2.112 2.376 0.181
H26 0.853 -2.427 2.037

Bonds of each atom but hydrogen, with their lengths:
N1: C14 1.156
N3: C9 1.450, C18 1.452, C24 1.360
C6: C7 1.526, C14 1.463, H21 1.088, H25 1.086
C7: H2 1.089, H4 1.092, C6 1.526, C24 1.519
C8: H5 1.086, C12 1.496, C22 1.332
C9: N3 1.450, C12 1.534, H16 1.092, H20 1.087
O11: C24 1.222
C12: C8 1.496, C9 1.534, H15 1.090, H23 1.092
C14: N1 1.156, C6 1.463
C18: N3 1.452, H13 1.091, H19 1.084, H26 1.088
C22: C8 1.332, H10 1.083, H17 1.081
C24: N3 1.360, C7 1.519, O11 1.222

Double bonds: C8=C22, O11=C24
Triple bond: N1#C14

SMILES: C=CCCN(C)C(=O)CCC#N

Atoms in the order of the SMILES: C22, C8, C12, C9, N3, C18, C24, O11, C7, C6, C14, N1

---

atom x y z
H1 2.492 1.190 0.488
H2 2.531 0.275 2.816
H3 -0.042 -0.529 0.485
C4 1.827 0.402 0.831
H5 1.023 1.854 -1.179
H6 3.273 -0.851 1.722
H7 -3.895 -0.427 -2.215
C8 -0.839 1.053 -1.652
H9 -2.780 0.199 -3.456
H10 1.775 -2.029 3.310
H11 1.160 -2.217 1.669
H12 -3.522 1.312 -2.320
C13 1.355 -1.495 2.460
C14 -3.121 0.304 -2.425
H15 -0.954 1.777 -2.449
C16 0.293 1.093 -0.918
C17 0.656 0.237 0.192
C18 -1.963 0.108 -1.478
H19 0.400 -1.071 2.766
C20 2.310 -0.408 1.990
O21 -1.980 -0.776 -0.640

Bonds of each atom but hydrogen, with their lengths:
C4: H1 1.087, C17 1.344, C20 1.494
C8: H15 1.083, C16 1.350, C18 1.479
C13: H10 1.088, H11 1.089, H19 1.089, C20 1.521
C14: H7 1.085, H9 1.091, H12 1.090, C18 1.509
C16: H5 1.086, C8 1.350, C17 1.448
C17: H3 1.077, C4 1.344, C16 1.448
C18: C8 1.479, C14 1.509, O21 1.218
C20: H2 1.094, C4 1.494, H6 1.093, C13 1.521
O21: C18 1.218

Double bonds: C4=C17, C8=C16, C18=O21

SMILES: CC/C=C/C=C\C(C)=O

Atoms in the order of the SMILES: C13, C20, C4, C17, C16, C8, C18, C14, O21